# Conformers, calculated (gas phase, atoms numbered as in the SMILES, hydrogens last, ±0.004 eV)

## CC(=O)Nc1ccnc(-c2ccccc2)c1

conformer: shape | relative energy (eV)
1: C1-C2-N4-C5 176°; C2-N4-C5-C6 -175°; N8-C9-C10-C11 -23° | 0.000
2: C1-C2-N4-C5 177°; C2-N4-C5-C6 2°; N8-C9-C10-C11 25° | 0.008
3: C1-C2-N4-C5 -1°; C2-N4-C5-C6 -147°; N8-C9-C10-C11 156° | 0.127
4: C1-C2-N4-C5 -1°; C2-N4-C5-C6 37°; N8-C9-C10-C11 -24° | 0.137
5: C1-C2-N4-C5 0°; C2-N4-C5-C6 -3°; N8-C9-C10-C11 -25° | 0.154

## O=C(/C=C/CCc1ccccc1)C[N+](=O)[O-]

1: O1-C2-C3-C4 -167°; C3-C4-C5-C6 114°; C4-C5-C6-C7 -63°; C5-C6-C7-C8 -80°; O1-C2-C13-N14 -122° | 0.000
2: O1-C2-C3-C4 172°; C3-C4-C5-C6 -115°; C4-C5-C6-C7 -61°; C5-C6-C7-C8 -82°; O1-C2-C13-N14 121° | 0.013
3: O1-C2-C3-C4 -11°; C3-C4-C5-C6 97°; C4-C5-C6-C7 -65°; C5-C6-C7-C8 -80°; O1-C2-C13-N14 133° | 0.042
4: O1-C2-C3-C4 180°; C3-C4-C5-C6 117°; C4-C5-C6-C7 57°; C5-C6-C7-C8 -104°; O1-C2-C13-N14 -1° | 0.055
5: O1-C2-C3-C4 -178°; C3-C4-C5-C6 118°; C4-C5-C6-C7 -59°; C5-C6-C7-C8 -74°; O1-C2-C13-N14 1° | 0.077

## O=C(/C=C\CCc1ccccc1)C[N+](=O)[O-]

1: O1-C2-C3-C4 -39°; C3-C4-C5-C6 -100°; C4-C5-C6-C7 63°; C5-C6-C7-C8 -109°; O1-C2-C13-N14 -12° | 0.000
2: O1-C2-C3-C4 -38°; C3-C4-C5-C6 -97°; C4-C5-C6-C7 67°; C5-C6-C7-C8 -102°; O1-C2-C13-N14 -161° | 0.007
3: O1-C2-C3-C4 13°; C3-C4-C5-C6 -87°; C4-C5-C6-C7 176°; C5-C6-C7-C8 94°; O1-C2-C13-N14 1° | 0.063
4: O1-C2-C3-C4 19°; C3-C4-C5-C6 -91°; C4-C5-C6-C7 -59°; C5-C6-C7-C8 103°; O1-C2-C13-N14 -153° | 0.072

## CSc1cccc(C(=O)c2cccc3[nH]cnc23)c1

1: C1-S2-C3-C4 174°; C6-C7-C8-O9 18°; C7-C8-C10-C11 -136° | 0.000
2: C1-S2-C3-C4 180°; C6-C7-C8-O9 -157°; C7-C8-C10-C11 -135° | 0.005
3: C1-S2-C3-C4 1°; C6-C7-C8-O9 22°; C7-C8-C10-C11 -138° | 0.021
4: C1-S2-C3-C4 112°; C6-C7-C8-O9 19°; C7-C8-C10-C11 -139° | 0.029

## CC(C)(CN)[C@](C(N)=O)(C(=O)c1ccco1)c1nncn1C(F)F

1: C1-C2-C4-N5 166°; C2-C4-N5-H33 148°; C1-C2-C6-C7 165°; C2-C6-C7-N8 26°; C6-C7-N8-H35 15°; hydrogen bond N8-H···N5 1.82 Å | 0.000
2: C1-C2-C4-N5 -62°; C2-C4-N5-H33 159°; C1-C2-C6-C7 51°; C2-C6-C7-N8 88°; C6-C7-N8-H35 175°; hydrogen bond N8-H···N18 1.93 Å | 0.005
3: C1-C2-C4-N5 -49°; C2-C4-N5-H33 -72°; C1-C2-C6-C7 63°; C2-C6-C7-N8 -84°; C6-C7-N8-H35 -9°; hydrogen bond N5-H···O9 2.17 Å; hydrogen bond N8-H···O11 1.89 Å | 0.082
4: C1-C2-C4-N5 120°; C2-C4-N5-H33 75°; C1-C2-C6-C7 55°; C2-C6-C7-N8 -82°; C6-C7-N8-H35 -11°; hydrogen bond N5-H···N18 2.25 Å; hydrogen bond N8-H···O11 1.89 Å | 0.089
5: C1-C2-C4-N5 49°; C2-C4-N5-H33 162°; C1-C2-C6-C7 179°; C2-C6-C7-N8 -75°; C6-C7-N8-H35 -175° | 0.205

## O=C(Cc1nnncc1F)[C@H]1[C@H]2CCCC[C@H]21

1: O1-C2-C3-C4 4°; C2-C3-C4-N5 110°; O1-C2-C11-C12 -25° | 0.000
2: O1-C2-C3-C4 1°; C2-C3-C4-N5 110°; O1-C2-C11-C12 -42° | 0.002
3: O1-C2-C3-C4 125°; C2-C3-C4-N5 100°; O1-C2-C11-C12 -62° | 0.025
4: O1-C2-C3-C4 -124°; C2-C3-C4-N5 -104°; O1-C2-C11-C12 -25° | 0.052